## Geometry (calculated, isolated molecules, Å, at the energy minimum)

### CN(C)[C@]1(CO[C@H]2N[C@H]2P(C)C)CC[C@H](CO)C1, C13H27N2O2P

45
CN(C)[C@]1(CO[C@H]2N[C@H]2P(C)C)CC[C@H](CO)C1 C13H27N2O2P
C 0.9766 -1.0443 2.7983
N 1.0657 -0.2534 1.5781
C 0.0446 0.7933 1.6176
C 1.0736 -1.0399 0.3212
C -0.2952 -1.5679 -0.0930
O -1.0672 -0.5316 -0.6900
C -2.2730 -1.0040 -1.1752
N -3.4057 -1.1748 -0.2738
C -3.3828 -0.0435 -1.2542
P -3.1253 1.6597 -0.6426
C -4.8231 2.2985 -0.9353
C -2.2864 2.3542 -2.1215
C 2.0792 -2.1968 0.4251
C 3.4412 -1.5086 0.4283
C 3.2671 -0.3006 -0.5202
C 3.8858 0.9769 0.0319
O 3.3803 1.3556 1.2957
C 1.7421 -0.1890 -0.7695
H 0.0875 -1.6883 2.8301
H 1.8619 -1.6599 2.9319
H 0.9196 -0.3594 3.6422
H -0.9669 0.3938 1.7467
H 0.2648 1.4555 2.4538
H 0.0512 1.3765 0.7025
H -0.8316 -1.9811 0.7691
H -0.1647 -2.3751 -0.8217
H -2.1723 -1.7901 -1.9175
H -3.1431 -0.7928 0.6324
H -4.0980 -0.1667 -2.0613
H -4.8395 3.3718 -0.7482
H -5.1618 2.1123 -1.9554
H -5.5142 1.8248 -0.2392
H -2.8159 2.1045 -3.0422
H -1.2714 1.9628 -2.1733
H -2.2353 3.4388 -2.0285
H 1.9767 -2.7937 -0.4836
H 1.9099 -2.8645 1.2674
H 3.6926 -1.1593 1.4302
H 4.2375 -2.1761 0.1032
H 3.7657 -0.5022 -1.4705
H 3.7223 1.7872 -0.6874
H 4.9665 0.8386 0.1283
H 2.5833 0.8196 1.4761
H 1.4819 -0.6040 -1.7447
H 1.3960 0.8431 -0.7610

Rotational constants (GHz): 0.687, 0.202, 0.189

### CN(C)[C@]1(CO[C@H]2N[C@@H]2P(C)C)CC[C@@H](CO)C1, C13H27N2O2P

45
CN(C)[C@]1(CO[C@H]2N[C@@H]2P(C)C)CC[C@@H](CO)C1 C13H27N2O2P
C -1.2507 -3.5782 -1.1044
N -0.5963 -3.0324 0.0723
C -1.4645 -3.2008 1.2278
C -0.0525 -1.6664 -0.0791
C -1.1553 -0.6142 0.0074
O -0.6195 0.6664 -0.3038
C -1.5393 1.6669 -0.0794
N -1.7290 2.0640 1.3065
C -1.0357 2.9791 0.3537
P -1.8948 4.4805 -0.2095
C -1.2732 5.6632 1.0494
C -0.8006 4.9262 -1.6141
C 0.7745 -1.5575 -1.3641
C 2.0010 -2.4172 -1.0750
C 2.3100 -2.1345 0.4103
C 3.5133 -1.2252 0.5841
O 4.7242 -1.7954 0.1096
C 1.0436 -1.4571 0.9758
H -1.6282 -4.5686 -0.8532
H -0.5466 -3.6941 -1.9240
H -2.1032 -2.9797 -1.4581
H -2.4582 -2.7486 1.0984
H -1.0116 -2.7704 2.1174
H -1.6078 -4.2659 1.4065
H -1.5733 -0.5816 1.0167
H -1.9634 -0.8517 -0.6956
H -2.4225 1.6218 -0.7122
H -2.6852 2.3803 1.4416
H 0.0316 3.0358 0.5430
H -0.1843 5.6557 1.1105
H -1.6083 6.6685 0.7967
H -1.6850 5.4051 2.0240
H -0.9303 4.2047 -2.4191
H -1.0831 5.9089 -1.9902
H 0.2496 4.9487 -1.3206
H 1.0649 -0.5125 -1.4712
H 0.2332 -1.8331 -2.2670
H 1.7651 -3.4710 -1.2174
H 2.8504 -2.1750 -1.7128
H 2.5063 -3.0692 0.9405
H 3.3698 -0.3146 -0.0001
H 3.6107 -0.9306 1.6345
H 4.8833 -2.6017 0.6035
H 0.7641 -1.8461 1.9525
H 1.2071 -0.3823 1.0882

Rotational constants (GHz): 0.538, 0.166, 0.143